Tautomers (calculated, isolated molecules, 298.15 K, machine-learned potential, ±0.03 eV):

tautomer A	tautomer B	ΔH (A to B) (eV)	ΔG (A to B) (eV)
CC(=O)N=C1C=C(C=O)C=CC1C(=N)O	CC(=O)Nc1cc(C=O)ccc1C(N)=O	-2.154	-2.159
CC(=O)N=C1CC(C=O)=CC=C1C(=N)O	CC(=O)Nc1cc(C=O)ccc1C(N)=O	-1.899	-1.897
C=C(O)Nc1cc(C=O)ccc1C(=N)O	CC(=O)Nc1cc(C=O)ccc1C(N)=O	-1.674	-1.712